Reaction enthalpies from bond strengths, computed (isolated molecules, 298.15 K, bond dissociation enthalpies in kJ/mol, ±3 kJ/mol)

CC(C)(C)c1cccc2ccc(C(=O)O)cc12 + ClCl (chlorine) → Cl (hydrogen chloride) + CC(C)(C)c1ccc(Cl)c2ccc(C(=O)O)cc12
Broken: H-C in CC(C)(C)c1cccc2ccc(C(=O)O)cc12 474.6, Cl-Cl in ClCl (chlorine) 242.0
Formed: H-Cl in Cl (hydrogen chloride) 431.1, C-Cl in CC(C)(C)c1ccc(Cl)c2ccc(C(=O)O)cc12 406.2
ΔH = 716.6 - 837.3 = -120.7 kJ/mol

CC(C)(C)c1cccc2ccc(C(N)=O)cc12 + Br (hydrogen bromide) → CC(C)(C)Br + NC(=O)c1ccc2ccccc2c1
Broken: C-C in CC(C)(C)c1cccc2ccc(C(N)=O)cc12 393.1, Br-H in Br (hydrogen bromide) 364.7
Formed: C-Br in CC(C)(C)Br 297.3, C-H in NC(=O)c1ccc2ccccc2c1 473.2
ΔH = 757.8 - 770.5 = -12.7 kJ/mol

CC(C)(C)c1cccc2ccc(C3CC3)cc12 + ClCl (chlorine) → Cl (hydrogen chloride) + CC(C)(C)c1cccc2ccc(C3(Cl)CC3)cc12
Broken: H-C in CC(C)(C)c1cccc2ccc(C3CC3)cc12 404.2, Cl-Cl in ClCl (chlorine) 242.0
Formed: H-Cl in Cl (hydrogen chloride) 431.1, C-Cl in CC(C)(C)c1cccc2ccc(C3(Cl)CC3)cc12 335.2
ΔH = 646.2 - 766.3 = -120.1 kJ/mol

CC(C)(C)c1cccc2ccc(N)cc12 + Br (hydrogen bromide) → Nc1ccc2cccc(Br)c2c1 + CC(C)C (isobutane)
Broken: C-C in CC(C)(C)c1cccc2ccc(N)cc12 389.8, Br-H in Br (hydrogen bromide) 364.7
Formed: C-Br in Nc1ccc2cccc(Br)c2c1 346.4, C-H in CC(C)C (isobutane) 404.9
ΔH = 754.5 - 751.3 = 3.2 kJ/mol

CC(C)(C)c1cccc2ccc(O)cc12 + CCl (chloromethane) → C (methane) + CC(C)(C)c1cccc2c(Cl)cc(O)cc12
Broken: H-C in CC(C)(C)c1cccc2ccc(O)cc12 472.7, C-Cl in CCl (chloromethane) 349.7
Formed: H-C in C (methane) 438.0, C-Cl in CC(C)(C)c1cccc2c(Cl)cc(O)cc12 403.3
ΔH = 822.4 - 841.3 = -18.9 kJ/mol